# Calculated proton affinities (gas phase, 298.15 K, ±0.5 kcal/mol)

## C=Cc1csc(N(C)C)n1

ion formed: atom; proton affinity (kcal/mol)
- C=Cc1csc([NH+](C)C)n1: N; 213.7

## CC(=O)OC1CC(=O)N(C(C)=O)C1

- CC(=O)OC1CC(=O)N(C(C)=[OH+])C1: O; 213.8
- CC(=O)OC1CC(=[OH+])N(C(C)=O)C1: O; 212.8
- CC(=O)N1CC(OC(C)=[OH+])CC1=O: O; 192.3
- CC(=O)[OH+]C1CC(=O)N(C(C)=O)C1: O; 173.9

## C#CC1CCCC(CO)O1

- C#CC1CCCC(CO)[OH+]1: O; 204.7
- C#CC1CCCC(C[OH2+])O1: O; 198.3